Distorted molecules: calculated positions (Å) and forces (eV/Å, ±0.009); atoms in the order of the SMILES, hydrogens last

## C[Si](C)(C)C[C@@H](O)c1ccncc1

Energy above the relaxed shape: 1.545 eV

| atom | x (Å) | y (Å) | z (Å) | Fx (eV/Å) | Fy (eV/Å) | Fz (eV/Å) |
| --- | --- | --- | --- | --- | --- | --- |
| C1 | -1.052 | -0.905 | -2.674 | -0.020 | -0.035 | -0.013 |
| Si2 | -1.020 | 0.719 | -1.751 | 0.018 | -0.023 | 0.061 |
| C3 | -2.736 | 1.464 | -1.732 | 0.009 | 0.023 | 0.031 |
| C4 | 0.163 | 1.906 | -2.566 | -0.023 | 0.017 | -0.053 |
| C5 | -0.526 | 0.397 | 0.045 | -1.472 | -0.243 | 0.789 |
| C6 | 0.572 | -0.642 | 0.224 | -2.664 | 0.742 | 0.685 |
| O7 | 1.456 | -0.037 | -0.618 | 7.281 | -4.494 | 0.273 |
| C8 | 0.968 | -0.794 | 1.672 | 0.325 | 0.118 | -0.197 |
| C9 | 0.425 | -1.802 | 2.461 | -0.004 | -0.024 | 0.007 |
| C10 | 0.792 | -1.886 | 3.800 | -0.013 | 0.032 | -0.049 |
| N11 | 1.653 | -1.052 | 4.386 | 0.002 | -0.002 | -0.001 |
| C12 | 2.172 | -0.089 | 3.618 | 0.022 | 0.023 | 0.058 |
| C13 | 1.865 | 0.082 | 2.275 | 0.013 | -0.039 | -0.050 |
| H14 | -1.404 | -0.763 | -3.697 | 0.000 | 0.001 | 0.002 |
| H15 | -1.718 | -1.626 | -2.194 | 0.009 | 0.017 | -0.010 |
| H16 | -0.055 | -1.344 | -2.722 | 0.002 | -0.005 | -0.003 |
| H17 | -3.068 | 1.705 | -2.743 | -0.008 | 0.007 | -0.026 |
| H18 | -2.759 | 2.387 | -1.149 | 0.004 | -0.025 | -0.013 |
| H19 | -3.463 | 0.777 | -1.297 | 0.002 | -0.002 | 0.005 |
| H20 | -0.149 | 2.127 | -3.588 | -0.006 | 0.017 | -0.013 |
| H21 | 0.207 | 2.850 | -2.020 | -0.002 | 0.010 | 0.003 |
| H22 | 1.168 | 1.487 | -2.592 | -0.023 | 0.023 | -0.020 |
| H23 | -0.203 | 1.333 | 0.511 | 0.041 | -0.074 | 0.018 |
| H24 | -1.408 | 0.065 | 0.599 | -0.246 | 0.163 | 0.023 |
| H25 | 0.206 | -1.611 | -0.132 | 0.163 | -0.089 | -0.136 |
| H26 | 2.393 | -0.842 | -0.445 | -3.385 | 3.873 | -1.321 |
| H27 | -0.271 | -2.517 | 2.045 | -0.019 | -0.023 | -0.021 |
| H28 | 0.381 | -2.665 | 4.429 | -0.003 | -0.001 | -0.001 |
| H29 | 2.870 | 0.579 | 4.106 | -0.007 | -0.007 | -0.008 |
| H30 | 2.320 | 0.879 | 1.705 | 0.001 | 0.022 | -0.016 |

## N#Cc1ccc(/C=C/c2ccc(C#N)cc2)cc1

Energy above the relaxed shape: 0.590 eV

| atom | x (Å) | y (Å) | z (Å) | Fx (eV/Å) | Fy (eV/Å) | Fz (eV/Å) |
| --- | --- | --- | --- | --- | --- | --- |
| N1 | -4.719 | -4.057 | 3.815 | 3.542 | 2.757 | -2.950 |
| C2 | -3.904 | -3.442 | 3.154 | -3.860 | -3.188 | 3.373 |
| C3 | -2.913 | -2.755 | 2.399 | -1.343 | -0.545 | 1.013 |
| C4 | -2.799 | -1.398 | 2.591 | 1.644 | 2.089 | -0.762 |
| C5 | -1.843 | -0.671 | 1.844 | -0.558 | -1.694 | 0.215 |
| C6 | -1.030 | -1.361 | 0.890 | -1.858 | 0.902 | 1.486 |
| C7 | -0.068 | -0.667 | 0.100 | 1.347 | -0.494 | -1.284 |
| C8 | 0.143 | 0.649 | -0.001 | -1.328 | 0.526 | 0.909 |
| C9 | 1.103 | 1.309 | -0.849 | -0.496 | 1.602 | 0.517 |
| C10 | 1.046 | 2.723 | -0.948 | -0.706 | -0.670 | 0.480 |
| C11 | 1.916 | 3.419 | -1.740 | 0.136 | 1.220 | 0.166 |
| C12 | 2.926 | 2.759 | -2.415 | 0.074 | -0.809 | -0.854 |
| C13 | 3.838 | 3.481 | -3.264 | 2.773 | 1.914 | -2.362 |
| N14 | 4.618 | 4.063 | -3.973 | -2.886 | -2.111 | 2.608 |
| C15 | 2.970 | 1.351 | -2.364 | 0.557 | 0.628 | 0.391 |
| C16 | 2.087 | 0.660 | -1.538 | 1.206 | -0.718 | -1.189 |
| C17 | -1.260 | -2.719 | 0.723 | 0.771 | -0.968 | -0.024 |
| C18 | -2.156 | -3.455 | 1.509 | 1.162 | -0.036 | -1.780 |
| H19 | -3.362 | -0.864 | 3.343 | -0.224 | -0.234 | -0.056 |
| H20 | -1.748 | 0.379 | 2.031 | 0.159 | 0.295 | -0.030 |
| H21 | 0.549 | -1.322 | -0.529 | -0.160 | 0.176 | 0.224 |
| H22 | -0.538 | 1.320 | 0.565 | 0.613 | -0.365 | -0.377 |
| H23 | 0.290 | 3.271 | -0.383 | 0.140 | -0.226 | -0.175 |
| H24 | 1.846 | 4.506 | -1.803 | 0.037 | -0.351 | 0.010 |
| H25 | 3.783 | 0.859 | -2.886 | -0.267 | -0.145 | 0.037 |
| H26 | 2.207 | -0.412 | -1.472 | -0.088 | -0.021 | 0.034 |
| H27 | -0.618 | -3.240 | 0.010 | -0.291 | 0.023 | 0.109 |
| H28 | -2.259 | -4.528 | 1.335 | -0.096 | 0.445 | 0.272 |